Bond strengths of CS(=O)(=O)COC(=O)NCCO, calculated (isolated molecules, 298.15 K, from a machine-learned potential, ±2 kJ/mol):

bond: radicals formed | bond dissociation enthalpy (kJ/mol)
C-S: C[S](=O)=O + [CH2]OC(=O)NCCO | 290.6
C-S: methyl radical, [CH3] + O=C(NCCO)OC[S](=O)=O | 300.9
C-C: [CH2]NC(=O)OCS(C)(=O)=O + [CH2]O | 351.3
C-O: [CH2]S(C)(=O)=O + [O]C(=O)NCCO | 376.8
C-H: CS(=O)(=O)COC(=O)N[CH]CO + hydrogen atom, [H] | 400.9
C-O: [CH2]CNC(=O)OCS(C)(=O)=O + hydroxyl radical, [OH] | 407.8
C-H: CS(=O)(=O)COC(=O)NC[CH]O + hydrogen atom, [H] | 409.4
C-H: CS(=O)(=O)[CH]OC(=O)NCCO + hydrogen atom, [H] | 415.0
C-N: CS(=O)(=O)COC([NH])=O + [CH2]CO | 423.7
C-O: CS(=O)(=O)C[O] + O=[C]NCCO | 425.9
C-H: [CH2]S(=O)(=O)COC(=O)NCCO + hydrogen atom, [H] | 440.0
C-N: CS(=O)(=O)CO[C]=O + [NH]CCO | 440.8
O-H: CS(=O)(=O)COC(=O)NCC[O] + hydrogen atom, [H] | 449.8
N-H: CS(=O)(=O)COC(=O)[N]CCO + hydrogen atom, [H] | 453.0